# Geometry (computed, isolated molecules, Å, at the energy minimum)

22
C9H12S
H -0.89 2.71 0.39
C -0.33 1.78 0.24
H 0.58 1.86 0.83
C -1.18 0.62 0.77
H 1.06 -1.54 -2.03
H -0.56 -0.87 -2.00
H -0.89 1.58 -1.83
H 0.47 2.64 -1.55
H -0.81 -1.06 3.07
C 0.99 0.57 -1.64
C 0.26 -1.29 -0.08
H -2.03 0.47 0.09
S 1.01 -2.73 0.47
C 0.41 -2.53 2.06
C -0.34 -1.39 2.16
H 1.90 0.64 -1.04
H 0.64 -3.25 2.83
H 1.28 0.72 -2.68
C 0.42 -0.84 -1.50
C 0.03 1.69 -1.24
H -1.60 0.90 1.74
C -0.43 -0.67 0.93
SMILES: c1cc2c(s1)CCCCC2

16
C6H6N2O2
H 3.04 0.29 1.70
H 1.52 1.06 1.99
H -0.46 1.07 1.79
C -1.65 -0.39 -1.50
C -2.05 0.79 0.41
N -2.50 0.28 -0.75
C 1.59 -0.26 0.41
H 1.34 -1.39 -1.58
C -0.30 -0.61 -1.15
O 2.33 -0.97 -0.27
C -0.75 0.64 0.83
C 0.17 -0.06 0.05
N 2.06 0.36 1.51
H -2.77 1.33 1.01
O 0.45 -1.32 -2.00
H -2.01 -0.81 -2.43
SMILES: NC(=O)c1ccncc1O